Computed interaction energies (isolated molecules, molecules kept rigid in the shapes that they have in contact, zero with the same shapes far apart, from a machine-learned potential, ±0.1 kcal/mol)

**COC(=N)CN and c1ccoc1, N···C**

distance (Å)	energy (kcal/mol)
2.87	-2.2
3.07	-4.1
3.27	-4.6
3.47	-4.3
3.67	-3.8
3.97	-3.0
4.27	-2.2
4.77	-1.3
5.27	-0.8
6.27	-0.3
7.27	-0.2
9.27	0.0

**BCC(C)(C)C and Br, B···Br**

distance (Å)	energy (kcal/mol)
2.63	-1.6
2.83	-2.8
3.03	-3.1
3.23	-2.9
3.43	-2.6
3.73	-2.0
4.03	-1.5
4.53	-0.9
5.03	-0.6
6.03	-0.2
7.03	-0.1
9.03	0.0

**CCCC(=O)F and F, O···H**

distance (Å)	energy (kcal/mol)
1.35	-1.3
1.55	-7.4
1.75	-8.7
1.95	-8.1
2.15	-6.9
2.45	-5.1
2.75	-3.6
3.25	-2.1
3.75	-1.2
4.75	-0.5
5.75	-0.2
7.75	-0.1

**O/C=C/[C@@H]1CO1 and Oc1ccccc1, O···H**

distance (Å)	energy (kcal/mol)
1.47	-3.3
1.67	-7.9
1.87	-8.9
2.07	-8.4
2.27	-7.3
2.57	-5.7
2.87	-4.3
3.37	-2.6
3.87	-1.6
4.87	-0.7
5.87	-0.3
7.87	-0.1

**C=CCO and CC#N, H···N**

distance (Å)	energy (kcal/mol)
1.68	-2.6
1.88	-5.7
2.08	-6.3
2.28	-6.0
2.48	-5.2
2.78	-4.0
3.08	-3.0
3.58	-1.9
4.08	-1.2
5.08	-0.6
6.08	-0.3
8.08	-0.1

**c1ccc2[nH]ccc2c1 and N#N, C···N**

distance (Å)	energy (kcal/mol)
2.87	-0.6
3.07	-1.7
3.27	-2.0
3.47	-1.9
3.67	-1.6
3.97	-1.2
4.27	-0.9
4.77	-0.6
5.27	-0.3
6.27	-0.1
7.27	-0.1
9.27	0.0